Relaxed molecules: calculated positions (Å); atoms in no particular order

atom x y z
C1 0.485 0.201 0.175
O2 2.231 1.716 -0.050
C3 -1.400 -0.436 -0.685
O4 -0.008 -0.829 0.897
C5 1.779 0.796 0.593
C6 -2.633 -0.617 -1.502
F7 -3.346 0.535 -1.514
F8 -2.296 -0.887 -2.787
N9 -1.207 -1.225 0.341
H10 1.790 0.301 2.668
H11 -0.234 1.269 -1.591
C12 -0.352 0.502 -0.849
H13 2.630 -0.851 1.649
C14 2.446 0.212 1.803
H15 -3.260 -1.420 -1.123
H16 3.379 0.735 1.981

SMILES: CC(=O)c1cc(C(F)F)no1

---

atom x y z
H1 -1.775 -1.202 -1.154
C2 0.570 0.720 -1.512
H3 0.054 1.034 1.627
H4 1.615 -1.539 0.716
C5 1.695 -0.651 0.101
C6 -0.743 -0.390 0.211
H7 1.989 0.199 0.734
N8 0.448 -0.421 -0.615
C9 -0.849 0.888 1.043
O10 -1.871 -0.414 -0.608
H11 -0.384 0.921 -1.989
H12 -1.418 -1.483 1.621
H13 1.301 0.476 -2.280
H14 -1.046 1.744 0.409
O15 -0.671 -1.526 1.016
H16 2.482 -0.800 -0.636
H17 0.914 1.630 -1.001
Br18 -2.311 0.814 2.320

SMILES: CN(C)C(O)(O)CBr

---

atom x y z
H1 -2.494 -3.346 -1.812
H2 0.843 -0.926 -1.899
C3 1.398 0.405 1.115
C4 -0.249 2.148 0.964
H5 0.951 -2.773 -1.861
H6 -2.199 -0.057 2.501
C7 -1.743 -0.690 -1.235
C8 0.748 3.087 0.747
H9 3.447 1.026 0.877
H10 -0.650 -1.751 1.718
C11 -0.932 -1.946 -1.390
C12 2.411 1.331 0.902
C13 0.055 0.793 1.152
H14 1.659 -0.637 1.248
Si15 -1.303 -0.462 1.406
C16 0.357 -1.878 -1.732
H17 -2.049 -3.256 -0.119
H18 -1.134 0.181 -1.486
H19 -2.606 -0.714 -1.900
N20 3.961 4.416 0.311
H21 -0.983 -4.088 -1.260
H22 0.508 4.130 0.603
O23 -2.267 -0.552 0.085
C24 3.122 3.639 0.493
C25 2.082 2.675 0.717
H26 -1.281 2.478 0.988
C27 -1.647 -3.236 -1.132

SMILES: C=C(C)CO[SiH2]c1ccc(C#N)cc1

---

atom x y z
H1 0.082 0.012 1.612
O2 0.424 -0.913 -1.402
H3 -0.031 -2.948 -0.060
H4 -2.374 2.391 1.425
O5 -1.288 1.897 -0.523
H6 -2.180 -1.042 1.470
S7 -0.657 -2.792 1.110
O8 -1.880 1.584 1.619
H9 2.973 -0.338 -1.438
C10 -1.225 1.254 0.489
C11 -0.458 -0.040 0.667
C12 0.539 -0.169 -0.464
O13 1.569 0.658 -0.278
H14 -1.944 -1.301 -0.262
C15 -1.436 -1.213 0.695
C16 2.536 0.652 -1.337
H17 3.288 1.378 -1.048
H18 2.064 0.935 -2.274

SMILES: COC(=O)[C@H](CS)C(=O)O